**Calculated bonds broken and formed (gas phase, 298.15 K, bond dissociation enthalpies in kJ/mol, ±1.8 kJ/mol)**

ClC=CCl + hydrogen, [H][H] -> hydrogen chloride, Cl + vinyl chloride, C=CCl; broken Cl-C in ClC=CCl 394.6, H-H in hydrogen, [H][H] 435.4; formed Cl-H in hydrogen chloride, Cl 431.1, C-H in vinyl chloride, C=CCl 469.4; ΔH 830.0 - 900.5 = -70.5 kJ/mol

NCCCP(=O)(O)O + methane, C -> CCP(=O)(O)O + ethylamine, CCN; broken C-C in NCCCP(=O)(O)O 404.3, C-H in methane, C 438.0; formed C-C in CCP(=O)(O)O 378.9, C-H in ethylamine, CCN 425.7; ΔH 842.3 - 804.6 = 37.7 kJ/mol